# Computed electron affinities of radicals (isolated molecules, 298.15 K, ±0.4 kcal/mol)

radical	anion	electron affinity (kcal/mol)
C[N]c1ccnnc1	C[N-]c1ccnnc1	57.9
C[N]c1ccnnn1	C[N-]c1ccnnn1	64.8
C[N]c1ccno1	C[N-]c1ccno1	45.5
C[N]c1ccns1	C[N-]c1ccns1	48.0
C[N]c1ccoc1	C[N-]c1ccoc1	27.9
C[N]c1ccsc1	C[N-]c1ccsc1	33.1
C[N]c1ccsn1	C[N-]c1ccsn1	42.8
C[N]c1cn[nH]n1	C[N-]c1cn[nH]n1	36.7
CNC1=N[N]N=C1	CNc1cn[n-]n1	58.2